# Reaction thermochemistry (calculated, isolated molecules, 298.15 K, from a machine-learned potential, ±0.03 eV)

| reaction | type | heat of reaction (eV) | ΔG (eV) | log10 K |
| --- | --- | --- | --- | --- |
| C#CCC(C)OC(=O)CSC + O (water) -> C#CCC(C)O + CSCC(=O)O | hydrolysis of the C(=O)-O bond | 0.137 | 0.045 | -0.8 |
| C#CCC(C)OC(=O)CSC + [H][H] (hydrogen) -> C=CCC(C)OC(=O)CSC | hydrogenation of the C#C bond to C=C | -1.757 | -1.393 | 23.5 |
| C#CCC(C)OC(=O)CSC + ClCl (chlorine) -> C#CC(Cl)C(C)OC(=O)CSC + Cl (hydrogen chloride) | chlorination of a saturated carbon | -1.087 | -1.065 | 18.0 |
| C#CCC(C)OC(=O)CSC + C (methane) -> C#CCCOC(=O)CSC + CC (ethane) | exchange of groups with methane | 0.306 | 0.236 | -4.0 |
| C#CCC(C)OC(=O)CSC + ClCl (chlorine) -> C#CCC(C)(Cl)OC(=O)CSC + Cl (hydrogen chloride) | chlorination of a saturated carbon | -1.245 | -1.203 | 20.3 |
| C#CCC(C)OC(=O)CSC + OO (hydrogen peroxide) -> C#CCC(C)OC(=O)CS(C)=O + O (water) | oxidation of the sulfur atom with hydrogen peroxide | -2.259 | -2.192 | 37.1 |